Reaction thermochemistry (calculated, gas phase, 298.15 K, ±3 kJ/mol)

| reaction | type | heat of reaction (kJ/mol) | Gibbs energy of reaction (kJ/mol) |
| --- | --- | --- | --- |
| C1CCC2NCC2OC1 + ClCl → ClC1NC2CCCCOC12 + Cl | chlorination of a saturated carbon | -140 | -138 |
| COCCOC=CCO + C → C=COCCOC + CCO | exchange of groups with methane | 16 | 8 |
| C[SiH2][SiH3] + ClCl → [SiH3][SiH2]CCl + Cl | chlorination of a saturated carbon | -102 | -100 |
| NCc1ncccc1N + ClCl → NCc1nc(Cl)ccc1N + Cl | chlorination of the aromatic ring | -129 | -127 |
| FC(F)(F)OC1C=C1 + [H][H] → FC(F)(F)OC1CC1 | hydrogenation of the C=C bond | -203 | -164 |
| NC1CC2SCC2S1 + OO → NC1CC2SCC2S1=O + O | oxidation of the sulfur atom with hydrogen peroxide | -218 | -213 |
| Oc1ncn[nH]1 + ClCl → Oc1nc(Cl)n[nH]1 + Cl | chlorination of the aromatic ring | -112 | -110 |
| C=CCOC=CCC#N + O → C=CCOCC(O)CC#N | addition of water to the C=C bond | -42 | 5 |
| CC(=O)NC(F)Cl + O → CC(=O)O + NC(F)Cl | hydrolysis of the C(=O)-N bond | 0 | -3 |
| ONC1CCNCC1 + ClCl → ONC1(Cl)CCNCC1 + Cl | chlorination of a saturated carbon | -150 | -144 |
| C=CCOP(=O)(O)O + O → O=P(O)(O)OCCCO | addition of water to the C=C bond | -60 | -8 |
| CC=Cc1ccccc1 + O → CCC(O)c1ccccc1 | addition of water to the C=C bond | -31 | 17 |